Calculated vibrations of O=C(O)[P@H]CB(O)O, C2H6BO4P (gas phase, harmonic)

Vibrational wavenumbers, cm⁻¹: 48, 78, 104, 171, 190, 322, 349, 434, 446, 503, 564, 635, 650, 691, 713, 722, 741, 824, 855, 924, 1039, 1095, 1108, 1154, 1179, 1337, 1375, 1436, 1449, 1741, 2420, 3055, 3112, 3739, 3774, 3850
Zero-point energy: 61.2 kcal/mol
Entropy at 298.15 K (vibrations below 60 cm^-1 counted as 60): 394.4 J/(mol K)
Rotational constants (GHz): 2.754, 1.130, 0.928